Bonds broken and formed (calculated, gas phase, 298.15 K, bond dissociation enthalpies in kJ/mol, machine-learned potential, ±1.8 kJ/mol)

C=C(C)C=[O+][O-] + O (water) -> C=C(O)C=[O+][O-] + C (methane): ΔH 1 kJ/mol
  broken: C-C in C=C(C)C=[O+][O-] 315, O-H in O (water) 496
  formed: C-O in C=C(O)C=[O+][O-] 372, C-H in C (methane) 438